# Acidities, calculated (isolated molecules, 298.15 K, ±1.9 kJ/mol)

## OCC1CCCCC1F

ion formed: atom | deprotonation enthalpy (kJ/mol)
- [O-]CC1CCCCC1F: O | 1548

## OCC1CCCCC1S

- OCC1CCCCC1[S-]: S | 1429

## SC1CCCCC1Br

- [S-]C1CCCCC1Br: S | 1432

## SC1CCCCC1Cl

- [S-]C1CCCCC1Cl: S | 1439

## SC1CCCCC1S

- [S-]C1CCCCC1S: S | 1437

## C#CC1CCN=N1

- [C-]#CC1CCN=N1: C | 1554

## CC(=O)NC1CCN=N1

- CC(=O)[N-]C1CCN=N1: N | 1466
- [CH2-]C(=O)NC1CCN=N1: C | 1546